**Acidities, calculated (gas phase, 298.15 K, ±0.5 kcal/mol)**

c1ccc(CNc2ccccc2)cc1

| ion formed | atom | deprotonation enthalpy (kcal/mol) |
| --- | --- | --- |
| c1ccc(C[N-]c2ccccc2)cc1 | N | 360.7 |

CC(=O)c1cnccc1C1CC1

| ion formed | atom | deprotonation enthalpy (kcal/mol) |
| --- | --- | --- |
| [CH2-]C(=O)c1cnccc1C1CC1 | C | 356.2 |

O=C(O)CC(=O)CC(O)C(F)F

| ion formed | atom | deprotonation enthalpy (kcal/mol) |
| --- | --- | --- |
| O=C(O)[CH-]C(=O)CC(O)C(F)F | C | 325.8 |
| O=C([O-])CC(=O)CC(O)C(F)F | O | 327.7 |
| O=C(O)CC(=O)[CH-]C(O)C(F)F | C | 331.6 |
| O=C(O)CC(=O)CC([O-])C(F)F | O | 349.4 |

CC(=O)OCNC(=O)NCC#N

| ion formed | atom | deprotonation enthalpy (kcal/mol) |
| --- | --- | --- |
| CC(=O)OC[N-]C(=O)NCC#N | N | 344.2 |
| [CH2-]C(=O)OCNC(=O)NCC#N | C | 348.8 |
| CC(=O)OCNC(=O)N[CH-]C#N | C | 351.1 |

[N-]=[N+]=CCCC(=O)O

| ion formed | atom | deprotonation enthalpy (kcal/mol) |
| --- | --- | --- |
| [N-]=[N+]=CCCC(=O)[O-] | O | 339.4 |
| [N-]=[N+]=CC[CH-]C(=O)O | C | 361.7 |